# Computed bonds broken and formed (gas phase, 298.15 K, bond dissociation enthalpies in kJ/mol, machine-learned potential, ±2 kJ/mol)

C=C(C=CCN)C(F)F + CCl (chloromethane) → C (methane) + C=C(C=CCN)C(F)(F)Cl: ΔH -20.9 kJ/mol
  broken: H-C in C=C(C=CCN)C(F)F 388.4, C-Cl in CCl (chloromethane) 349.7
  formed: H-C in C (methane) 438.0, C-Cl in C=C(C=CCN)C(F)(F)Cl 321.0

COc1csc(S)n1 + ClCl (chlorine) → Sc1nc(OCCl)cs1 + Cl (hydrogen chloride): ΔH -126.1 kJ/mol
  broken: C-H in COc1csc(S)n1 410.8, Cl-Cl in ClCl (chlorine) 242.0
  formed: C-Cl in Sc1nc(OCCl)cs1 347.8, H-Cl in Cl (hydrogen chloride) 431.1

CCCC=CCC(=O)O + OO (hydrogen peroxide) → O=C(O)CC=CCO + CCO (ethanol): ΔH -204.7 kJ/mol
  broken: C-C in CCCC=CCC(=O)O 311.5, O-O in OO (hydrogen peroxide) 209.5
  formed: C-O in O=C(O)CC=CCO 333.0, C-O in CCO (ethanol) 392.7

C=COC(C=C)P(C)C + Cl (hydrogen chloride) → C=COC(Cl)(C=C)P(C)C + [H][H] (hydrogen): ΔH 57.3 kJ/mol
  broken: C-H in C=COC(C=C)P(C)C 345.8, Cl-H in Cl (hydrogen chloride) 431.1
  formed: C-Cl in C=COC(Cl)(C=C)P(C)C 284.2, H-H in [H][H] (hydrogen) 435.4

O=C(O)COB(O)O + ClCl (chlorine) → O=C(O)Cl + OB(O)OCCl: ΔH -83.0 kJ/mol
  broken: C-C in O=C(O)COB(O)O 373.8, Cl-Cl in ClCl (chlorine) 242.0
  formed: C-Cl in O=C(O)Cl 352.0, C-Cl in OB(O)OCCl 346.8

C#CCCN=[N+]=[N-] + BrBr (bromine) → C#CCC(Br)N=[N+]=[N-] + Br (hydrogen bromide): ΔH -47.9 kJ/mol
  broken: C-H in C#CCCN=[N+]=[N-] 385.0, Br-Br in BrBr (bromine) 192.5
  formed: C-Br in C#CCC(Br)N=[N+]=[N-] 260.7, H-Br in Br (hydrogen bromide) 364.7